Computed heats of reaction (gas phase, 298.15 K, machine-learned potential, ±0.8 kcal/mol):

reaction: ΔH (kcal/mol) | Gibbs energy of reaction (kcal/mol)
CCc1ccc(Cl)cc1 + S=COCCl -> S=C(Cc1ccc(Cl)cc1)OCCl + methane (C): -8.6 | -5.7
OCOC(=S)Cc1ccc(Cl)cc1 + hydrogen chloride (Cl) -> S=C(Cc1ccc(Cl)cc1)OCCl + water (O): 3.5 | 2.6
S=C(Cc1ccc(Cl)cc1)OC(Cl)c1ccco1 + hydrogen chloride (Cl) -> S=C(Cc1ccc(Cl)cc1)OCc1ccco1 + chlorine (ClCl): 26.4 | 25.9
CC(=S)OCc1ccco1 + Cc1ccc(Cl)cc1 -> S=C(Cc1ccc(Cl)cc1)OCc1ccco1 + methane (C): -2.9 | 1.5